Relaxed molecules, computed positions (bohr). Atoms in the order of the SMILES, hydrogens last

N1: at (-2.654, 3.281, -3.241)
C2: at (-2.411, 1.623, -1.839)
C3: at (-2.070, -0.538, -0.075)
N4: at (-1.988, 0.224, 2.560)
C5: at (-4.251, -2.391, -0.474)
C6: at (-6.822, -1.296, 0.055)
O7: at (-7.252, 0.631, 1.180)
O8: at (-8.658, -2.789, -0.869)
C9: at (0.418, -1.899, -0.756)
C10: at (2.739, -0.317, -0.326)
C11: at (4.044, -0.460, 1.962)
C12: at (6.158, 1.039, 2.396)
C13: at (6.997, 2.699, 0.539)
C14: at (5.715, 2.845, -1.751)
C15: at (3.602, 1.347, -2.181)
H16: at (-0.489, 1.375, 2.862)
H17: at (-3.582, 1.188, 2.995)
H18: at (-3.979, -3.982, 0.809)
H19: at (-4.237, -3.127, -2.397)
H20: at (-10.242, -1.997, -0.424)
H21: at (0.314, -2.492, -2.728)
H22: at (0.493, -3.586, 0.423)
H23: at (3.396, -1.755, 3.406)
H24: at (7.150, 0.906, 4.175)
H25: at (8.638, 3.866, 0.872)
H26: at (6.360, 4.126, -3.205)
H27: at (2.610, 1.477, -3.963)

Bonds of each atom but hydrogen, with their lengths:
N1: C2 2.185
C2: N1 2.185, C3 2.810
C3: C2 2.810, N4 2.744, C5 2.890, C9 2.917
N4: C3 2.744, H16 1.914, H17 1.913
C5: C3 2.890, C6 2.844, H18 2.062, H19 2.059
C6: C5 2.844, O7 2.272, O8 2.540
O7: C6 2.272
O8: C6 2.540, H20 1.826
C9: C3 2.917, C10 2.842, H21 2.062, H22 2.060
C10: C9 2.842, C11 2.638, C15 2.637
C11: C10 2.638, C12 2.628, H23 2.045
C12: C11 2.628, C13 2.628, H24 2.041
C13: C12 2.628, C14 2.628, H25 2.041
C14: C13 2.628, C15 2.626, H26 2.042
C15: C10 2.637, C14 2.626, H27 2.044

Double bond: C6=O7
Triple bond: N1#C2
Aromatic bonds: C10:C11, C10:C15, C11:C12, C12:C13, C13:C14, C14:C15

SMILES: N#C[C@@](N)(CC(=O)O)Cc1ccccc1

---

O1: at (-2.092, -6.221, -4.193)
C2: at (-1.469, -3.842, -3.428)
C3: at (-2.084, -2.778, -1.230)
C4: at (-1.328, -0.186, -0.500)
C5: at (1.034, 1.016, -1.523)
C6: at (0.923, 0.234, 1.200)
C7: at (0.770, 2.191, 3.213)
C8: at (2.349, 4.457, 3.179)
O9: at (-0.259, 4.573, 2.465)
H10: at (-3.075, -7.012, -2.890)
H11: at (-0.382, -2.871, -4.856)
H12: at (-3.212, -3.846, 0.112)
H13: at (-2.861, 1.129, -0.165)
H14: at (2.224, -0.081, -2.760)
H15: at (0.943, 3.016, -1.918)
H16: at (1.972, -1.446, 1.711)
H17: at (0.077, 1.545, 5.033)
H18: at (2.802, 5.417, 4.928)
H19: at (3.667, 4.705, 1.634)

Bonds of each atom but hydrogen, with their lengths:
O1: C2 2.575, H10 1.814
C2: O1 2.575, C3 2.518, H11 2.040
C3: C2 2.518, C4 2.797, H12 2.053
C4: C3 2.797, C5 2.841, C6 2.852, H13 2.047
C5: C4 2.841, C6 2.835, H14 2.037, H15 2.041
C6: C4 2.852, C5 2.835, C7 2.812, H16 2.045
C7: C6 2.812, C8 2.762, O9 2.700, H17 2.052
C8: C7 2.762, O9 2.706, H18 2.046, H19 2.046
O9: C7 2.700, C8 2.706

Double bond: C2=C3

C2=C3 E: O1 and C4 on opposite sides

SMILES: O/C=C/[C@@H]1C[C@H]1[C@H]1CO1